A relaxed molecule, computed positions (Å). Atoms in no particular order

| atom | x (Å) | y (Å) | z (Å) |
| --- | --- | --- | --- |
| C1 | -1.332 | -0.872 | -1.515 |
| C2 | 0.938 | -1.525 | 2.836 |
| H3 | 0.454 | 0.995 | -3.509 |
| O4 | 0.275 | -2.733 | 2.826 |
| C5 | -0.113 | 1.616 | -2.816 |
| C6 | 1.361 | 0.335 | -0.530 |
| H7 | -1.528 | -1.429 | -0.598 |
| H8 | -2.275 | 2.117 | -0.434 |
| H9 | 0.460 | 2.528 | -2.652 |
| C10 | 0.660 | -0.827 | 1.551 |
| H11 | 2.672 | -0.486 | 1.008 |
| Si12 | -0.404 | 0.721 | -1.216 |
| H13 | 0.524 | -3.229 | 3.610 |
| H14 | -0.775 | -1.524 | -2.189 |
| O15 | 2.324 | 0.697 | -1.198 |
| H16 | -0.389 | -0.717 | 1.309 |
| H17 | 2.008 | -1.637 | 3.023 |
| H18 | -1.060 | 1.883 | -3.287 |
| H19 | -2.294 | -0.655 | -1.984 |
| C20 | -1.318 | 1.815 | -0.008 |
| H21 | -0.747 | 2.720 | 0.201 |
| C22 | 1.624 | -0.364 | 0.753 |
| F23 | 0.450 | -0.747 | 3.878 |
| H24 | -1.517 | 1.320 | 0.942 |

Bonds of each atom but hydrogen, with their lengths:
C1: H7 1.091, Si12 1.868, H14 1.091, H19 1.092
C2: O4 1.378, C10 1.489, H17 1.092, F23 1.389
O4: C2 1.378, H13 0.961
C5: H3 1.090, H9 1.089, Si12 1.856, H18 1.091
C6: Si12 1.933, O15 1.227, C22 1.485
C10: C2 1.489, H16 1.082, C22 1.334
Si12: C1 1.868, C5 1.856, C6 1.933, C20 1.869
O15: C6 1.227
C20: H8 1.090, Si12 1.869, H21 1.090, H24 1.090
C22: C6 1.485, C10 1.334, H11 1.085
F23: C2 1.389

Double bonds: C6=O15, C10=C22

SMILES: C[Si](C)(C)C(=O)/C=C/[C@H](O)F

Atoms in the order of the SMILES: C20, Si12, C5, C1, C6, O15, C22, C10, C2, O4, F23